**Conformers (computed, isolated molecules, atoms numbered as in the SMILES, hydrogens last, ±0.1 kcal/mol)**

**NNc1cc(C[C@@H](O)F)nnc1CCO**

| conformer | shape | energy above the lowest (kcal/mol) |
| --- | --- | --- |
| 1 | H16-N1-N2-C3 -147°; N1-N2-C3-C4 11°; C4-C5-C6-C7 -128°; C5-C6-C7-O8 -62°; C6-C7-O8-H23 37°; hydrogen bond N2-H···O15 2.00 Å; hydrogen bond O8-H···N10 1.88 Å | 0.00 |
| 2 | H16-N1-N2-C3 97°; N1-N2-C3-C4 14°; C4-C5-C6-C7 -123°; C5-C6-C7-O8 -63°; C6-C7-O8-H23 36°; hydrogen bond O8-H···N10 1.91 Å; hydrogen bond O15-H···N11 2.12 Å | 0.70 |
| 3 | H16-N1-N2-C3 -142°; N1-N2-C3-C4 15°; C4-C5-C6-C7 -125°; C5-C6-C7-O8 -62°; C6-C7-O8-H23 36°; hydrogen bond O8-H···N10 1.90 Å | 4.10 |
| 4 | H16-N1-N2-C3 40°; N1-N2-C3-C4 12°; C4-C5-C6-C7 84°; C5-C6-C7-O8 179°; C6-C7-O8-H23 -172°; hydrogen bond N2-H···O15 2.04 Å | 4.22 |
| 5 | H16-N1-N2-C3 101°; N1-N2-C3-C4 15°; C4-C5-C6-C7 110°; C5-C6-C7-O8 50°; C6-C7-O8-H23 2°; hydrogen bond O8-H···N10 2.01 Å | 7.02 |

**CC#CCC(=O)COc1ccccc1**

| conformer | shape | energy above the lowest (kcal/mol) |
| --- | --- | --- |
| 1 | C3-C4-C5-O6 -120°; C4-C5-C7-O8 31°; C5-C7-O8-C9 70°; C7-O8-C9-C10 1° | 0.00 |
| 2 | C3-C4-C5-O6 -118°; C4-C5-C7-O8 32°; C5-C7-O8-C9 70°; C7-O8-C9-C10 1° | 0.02 |
| 3 | C3-C4-C5-O6 -125°; C4-C5-C7-O8 29°; C5-C7-O8-C9 -163°; C7-O8-C9-C10 167° | 0.50 |
| 4 | C3-C4-C5-O6 123°; C4-C5-C7-O8 -32°; C5-C7-O8-C9 168°; C7-O8-C9-C10 9° | 0.51 |
| 5 | C3-C4-C5-O6 124°; C4-C5-C7-O8 -32°; C5-C7-O8-C9 168°; C7-O8-C9-C10 8° | 0.53 |

**Cc1ccc(C(=O)O[C@@H]2CCC[C@@]3(B(O)O)CCSCC[C@@H]3C2)s1**

| conformer | shape | energy above the lowest (kcal/mol) |
| --- | --- | --- |
| 1 | C4-C5-C6-O7 0°; C5-C6-O8-C9 -179°; C6-O8-C9-C10 -153°; C12-C13-B14-O15 -86°; C13-B14-O15-H37 174° | 0.00 |
| 2 | C4-C5-C6-O7 1°; C5-C6-O8-C9 179°; C6-O8-C9-C10 70°; C12-C13-B14-O15 89°; C13-B14-O15-H37 -173° | 4.41 |
| 3 | C4-C5-C6-O7 180°; C5-C6-O8-C9 180°; C6-O8-C9-C10 69°; C12-C13-B14-O15 91°; C13-B14-O15-H37 -173° | 4.62 |
| 4 | C4-C5-C6-O7 180°; C5-C6-O8-C9 179°; C6-O8-C9-C10 -81°; C12-C13-B14-O15 176°; C13-B14-O15-H37 -179° | 6.60 |
| 5 | C4-C5-C6-O7 -174°; C5-C6-O8-C9 -174°; C6-O8-C9-C10 -155°; C12-C13-B14-O15 -142°; C13-B14-O15-H37 -178° | 7.94 |

**CCc1ccccc1OC(F)(F)F**

| conformer | shape | energy above the lowest (kcal/mol) |
| --- | --- | --- |
| 1 | C1-C2-C3-C4 99°; C7-C8-O9-C10 78°; C8-O9-C10-F11 175° | 0.00 |
| 2 | C1-C2-C3-C4 93°; C7-C8-O9-C10 -59°; C8-O9-C10-F11 -46° | 0.52 |
| 3 | C1-C2-C3-C4 3°; C7-C8-O9-C10 77°; C8-O9-C10-F11 53° | 0.65 |
| 4 | C1-C2-C3-C4 0°; C7-C8-O9-C10 0°; C8-O9-C10-F11 61° | 1.16 |